## Reaction enthalpies from bond strengths, calculated (isolated molecules, 298.15 K, bond dissociation enthalpies in kcal/mol, from a machine-learned potential, ±0.5 kcal/mol)

C#CCC=CCN + CCl (chloromethane) → C#CCC (ethylacetylene) + NCC=CCl
Broken: C-C in C#CCC=CCN 89.7, C-Cl in CCl (chloromethane) 83.6
Formed: C-C in C#CCC (ethylacetylene) 78.9, C-Cl in NCC=CCl 95.1
ΔH = 173.3 - 174.0 = -0.7 kcal/mol